Tautomeric equilibria, calculated (isolated molecules, 298.15 K, from a machine-learned potential, ±0.014 eV):

tautomer A: tautomer B, ΔH (A to B) (eV), ΔG (A to B) (eV)
COC1=NNCC1: COC1=CCNN1, 0.730, 0.726